Calculated geometry (gas phase, Å, at the energy minimum)

30
C11H16O2S
H -1.361 -0.475 -2.388
H 1.090 -2.416 -1.479
H -0.036 2.615 -5.318
H 1.321 1.873 -1.158
H 0.788 2.112 1.255
H -0.931 1.991 0.915
C -0.193 -0.301 2.082
C 0.767 -2.773 -0.504
H 0.362 -0.354 -2.060
C -0.222 2.298 -4.322
H 1.442 -2.423 0.274
H -0.370 -2.149 3.912
H -1.875 -0.198 0.018
O -1.215 -0.034 2.662
O 0.800 -1.027 2.620
C -0.871 -0.498 -0.295
H -1.695 1.821 -1.531
C 0.517 -1.521 3.935
C 0.126 0.142 0.677
C -0.687 1.504 -1.818
H 0.353 -0.696 4.622
C 0.056 1.668 0.578
H 1.389 -2.096 4.224
C -0.625 -0.027 -1.722
H 1.135 -0.188 0.427
H 0.779 -3.860 -0.514
C -0.447 1.947 -3.190
H 0.233 3.228 -0.904
C 0.309 2.142 -0.846
S -0.939 -2.306 -0.154
SMILES: C#C[C@@H]1CC[C@@H](C(=O)OC)[C@H](SC)C1

30
C11H16O2S
C 0.448 2.169 0.544
H 1.623 0.152 -0.932
H -1.682 1.918 0.465
C -0.514 -0.116 -1.056
H -0.159 2.560 -1.476
H 0.925 0.577 -2.495
H 1.307 1.743 1.059
H -2.075 -3.418 -1.801
H 1.109 -3.252 1.798
C 0.689 2.090 -0.966
O -0.521 -1.972 1.760
C 0.769 0.626 -1.417
C -2.008 -2.442 -1.327
H -1.837 -0.447 0.604
H -0.977 1.451 2.001
C 1.899 2.816 -1.348
H -2.765 -1.791 -1.760
C 2.911 3.400 -1.649
H -1.349 0.349 -1.589
H 0.802 -2.380 3.310
H -0.307 -3.685 2.799
C 0.336 -2.879 2.464
H 0.362 3.213 0.845
S -0.357 -1.812 -1.677
H 3.801 3.913 -1.914
O 1.288 -0.694 1.407
H -2.170 -2.556 -0.258
C -0.823 1.418 0.921
C -0.838 -0.043 0.445
C 0.113 -0.907 1.240
SMILES: C#C[C@@H]1CC[C@H](C(=O)OC)[C@H](SC)C1